# Bonds broken and formed, computed (gas phase, 298.15 K, bond dissociation enthalpies in kcal/mol, machine-learned potential, ±0.5 kcal/mol)

CC(C)(Cc1ccccc1)[N+](=O)[O-] + F -> Fc1ccccc1 + CC(C)(C)[N+](=O)[O-]: ΔH 11.1 kcal/mol
  broken: C-C in CC(C)(Cc1ccccc1)[N+](=O)[O-] 104.5, F-H in F 136.3
  formed: C-F in Fc1ccccc1 126.6, C-H in CC(C)(C)[N+](=O)[O-] 103.1

Sc1cocc1C1CC1 + N -> Nc1cocc1C1CC1 + S: ΔH 3.5 kcal/mol
  broken: C-S in Sc1cocc1C1CC1 94.3, N-H in N 107.2
  formed: C-N in Nc1cocc1C1CC1 107.1, S-H in S 90.9